Computed conformers (isolated molecules, atoms numbered as in the SMILES, hydrogens last, ±0.1 kcal/mol):

C[C@H]1C[C@H](F)CO[C@@H](NO)N1

conformer	shape	ΔE (kcal/mol)
1	O7-C8-N9-O10 -56°; C8-N9-O10-H23 -125°	0.00
2	O7-C8-N9-O10 -171°; C8-N9-O10-H23 -125°	0.11
3	O7-C8-N9-O10 -87°; C8-N9-O10-H23 112°	0.43
4	O7-C8-N9-O10 -64°; C8-N9-O10-H23 -124°	1.22
5	O7-C8-N9-O10 -54°; C8-N9-O10-H23 45°; hydrogen bond O10-H···O7 2.20 Å	1.37

C[C@H]1C[C@@H](F)CO[C@H](NO)N1

conformer	shape	ΔE (kcal/mol)
1	O7-C8-N9-O10 160°; C8-N9-O10-H23 128°	0.00
2	O7-C8-N9-O10 72°; C8-N9-O10-H23 -104°	1.07
3	O7-C8-N9-O10 58°; C8-N9-O10-H23 -49°; hydrogen bond O10-H···O7 2.18 Å	1.30
4	O7-C8-N9-O10 64°; C8-N9-O10-H23 125°	1.70
5	O7-C8-N9-O10 -61°; C8-N9-O10-H23 -127°	1.83

C[C@H]1C[C@@H](F)CO[C@@H](NO)N1

conformer	shape	ΔE (kcal/mol)
1	O7-C8-N9-O10 -71°; C8-N9-O10-H23 104°	0.00
2	O7-C8-N9-O10 -180°; C8-N9-O10-H23 123°	0.60
3	O7-C8-N9-O10 -58°; C8-N9-O10-H23 50°; hydrogen bond O10-H···O7 2.20 Å	0.93
4	O7-C8-N9-O10 58°; C8-N9-O10-H23 -52°; hydrogen bond O10-H···O7 2.17 Å	2.29

C[C@H]1C[C@H](N(C)CCCO)[C@@H](S(=O)(=O)CO)CS1

conformer	shape	ΔE (kcal/mol)
1	C3-C4-N5-C6 73°; C4-N5-C7-C8 -156°; N5-C7-C8-C9 47°; C7-C8-C9-O10 51°; C8-C9-O10-H35 74°	0.00
2	C3-C4-N5-C6 77°; C4-N5-C7-C8 -158°; N5-C7-C8-C9 55°; C7-C8-C9-O10 56°; C8-C9-O10-H35 -123°; hydrogen bond O10-H···O13 1.93 Å	1.49
3	C3-C4-N5-C6 157°; C4-N5-C7-C8 -175°; N5-C7-C8-C9 55°; C7-C8-C9-O10 175°; C8-C9-O10-H35 176°; C1 on C2 equatorial; N5 on C4 axial; S12 on C11 axial; hydrogen bond O16-H···O13 2.29 Å	1.55
4	C3-C4-N5-C6 -49°; C4-N5-C7-C8 169°; N5-C7-C8-C9 -56°; C7-C8-C9-O10 -175°; C8-C9-O10-H35 178°; hydrogen bond O16-H···O14 2.23 Å	3.98
5	C3-C4-N5-C6 79°; C4-N5-C7-C8 -167°; N5-C7-C8-C9 -107°; C7-C8-C9-O10 176°; C8-C9-O10-H35 62°; hydrogen bond O16-H···N5 1.86 Å	4.72

C[C@H]1C[C@@H](N(C)CCCO)[C@H](S(=O)(=O)CO)CS1

conformer	shape	ΔE (kcal/mol)
1	C3-C4-N5-C6 -78°; C4-N5-C7-C8 160°; N5-C7-C8-C9 -154°; C7-C8-C9-O10 58°; C8-C9-O10-H35 42°; C1 on C2 equatorial; N5 on C4 equatorial; S12 on C11 equatorial; hydrogen bond O10-H···O16 2.08 Å	0.00
2	C3-C4-N5-C6 55°; C4-N5-C7-C8 -83°; N5-C7-C8-C9 -69°; C7-C8-C9-O10 64°; C8-C9-O10-H35 -40°; C1 on C2 equatorial; N5 on C4 equatorial; S12 on C11 equatorial; hydrogen bond O10-H···N5 2.06 Å; hydrogen bond O10-H···O14 2.19 Å; hydrogen bond O16-H···O10 1.81 Å	1.39
3	C3-C4-N5-C6 59°; C4-N5-C7-C8 -82°; N5-C7-C8-C9 71°; C7-C8-C9-O10 -78°; C8-C9-O10-H35 -30°; C1 on C2 equatorial; N5 on C4 equatorial; S12 on C11 equatorial; hydrogen bond O10-H···O16 1.95 Å; hydrogen bond O16-H···N5 1.78 Å	3.68
4	C3-C4-N5-C6 -78°; C4-N5-C7-C8 160°; N5-C7-C8-C9 -85°; C7-C8-C9-O10 -61°; C8-C9-O10-H35 -69°; C1 on C2 equatorial; N5 on C4 equatorial; S12 on C11 equatorial	5.84
5	C3-C4-N5-C6 51°; C4-N5-C7-C8 69°; N5-C7-C8-C9 168°; C7-C8-C9-O10 -70°; C8-C9-O10-H35 78°; C1 on C2 equatorial; N5 on C4 equatorial; S12 on C11 equatorial	7.09

C[C@H]1C[C@@H](N(C)CCCO)[C@@H](S(=O)(=O)CO)CS1

conformer	shape	ΔE (kcal/mol)
1	C3-C4-N5-C6 -149°; C4-N5-C7-C8 169°; N5-C7-C8-C9 -54°; C7-C8-C9-O10 83°; C8-C9-O10-H35 -89°; C1 on C2 equatorial; N5 on C4 equatorial; S12 on C11 axial; hydrogen bond O10-H···O14 2.01 Å	0.00
2	C3-C4-N5-C6 -154°; C4-N5-C7-C8 174°; N5-C7-C8-C9 -56°; C7-C8-C9-O10 -170°; C8-C9-O10-H35 -180°; C1 on C2 equatorial; N5 on C4 equatorial; S12 on C11 axial	2.03
3	C3-C4-N5-C6 -149°; C4-N5-C7-C8 89°; N5-C7-C8-C9 62°; C7-C8-C9-O10 -129°; C8-C9-O10-H35 32°; C1 on C2 equatorial; N5 on C4 equatorial; S12 on C11 axial; hydrogen bond O10-H···O13 1.86 Å; hydrogen bond O16-H···O10 1.88 Å	2.47
4	C3-C4-N5-C6 -159°; C4-N5-C7-C8 150°; N5-C7-C8-C9 -77°; C7-C8-C9-O10 -65°; C8-C9-O10-H35 -69°; C1 on C2 equatorial; N5 on C4 equatorial; S12 on C11 axial	2.51
5	C3-C4-N5-C6 29°; C4-N5-C7-C8 61°; N5-C7-C8-C9 178°; C7-C8-C9-O10 -62°; C8-C9-O10-H35 -71°; hydrogen bond O16-H···N5 1.84 Å	5.40